**Computed enthalpies of homolysis (isolated molecules, 298.15 K, some bonds left out, ±2 kJ/mol)**

N#CCCC(Cl)C(=O)O

bond,radicals formed,enthalpy of homolysis (kJ/mol)
C-C,[C]#N + [CH2]CC(Cl)C(=O)O,503.9
C-C,[CH2]C#N + [CH2]C(Cl)C(=O)O,346.7
C-C,[CH2]CC#N + O=C(O)[CH]Cl,347.1
C-Cl,N#CCC[CH]C(=O)O + chlorine atom ([Cl]),313.1
C-C,N#CCC[CH]Cl + O=[C]O,361.1
C-O,N#CCCC(Cl)[C]=O + hydroxyl radical ([OH]),452.7
C-H,N#C[CH]CC(Cl)C(=O)O + hydrogen atom ([H]),395.8
C-H,N#CC[CH]C(Cl)C(=O)O + hydrogen atom ([H]),418.2
C-H,N#CCC[C](Cl)C(=O)O + hydrogen atom ([H]),376.3
O-H,N#CCCC(Cl)C([O])=O + hydrogen atom ([H]),462.2

CSC1CCC(=O)C(Cl)C1

bond,radicals formed,enthalpy of homolysis (kJ/mol)
C-S,methyl radical ([CH3]) + O=C1CCC([S])CC1Cl,310.4
C-S,C[S] + O=C1CC[CH]CC1Cl,303.8
C-Cl,CSC1C[CH]C(=O)CC1 + chlorine atom ([Cl]),314.0
C-H,[CH2]SC1CCC(=O)C(Cl)C1 + hydrogen atom ([H]),392.1
C-H,CS[C]1CCC(=O)C(Cl)C1 + hydrogen atom ([H]),387.1
C-H,CSC1[CH]CC(=O)C(Cl)C1 + hydrogen atom ([H]),415.5
C-H,CSC1C[CH]C(=O)C(Cl)C1 + hydrogen atom ([H]),384.1
C-H,CSC1CCC(=O)[C](Cl)C1 + hydrogen atom ([H]),368.2
C-H,CSC1[CH]C(Cl)C(=O)CC1 + hydrogen atom ([H]),411.6

CN(C)CCCCC(=O)O

bond,radicals formed,enthalpy of homolysis (kJ/mol)
C-N,methyl radical ([CH3]) + C[N]CCCCC(=O)O,323.8
C-N,C[N]C + [CH2]CCCC(=O)O,334.1
C-C,[CH2]N(C)C + [CH2]CCC(=O)O,341.7
C-C,[CH2]CN(C)C + [CH2]CC(=O)O,375.5
C-C,[CH2]CCN(C)C + [CH2]C(=O)O,362.8
C-C,[CH2]CCCN(C)C + O=[C]O,392.8
C-O,CN(C)CCCC[C]=O + hydroxyl radical ([OH]),458.6
C-H,[CH2]N(C)CCCCC(=O)O + hydrogen atom ([H]),388.9
C-H,CN(C)[CH]CCCC(=O)O + hydrogen atom ([H]),383.6
C-H,CN(C)C[CH]CCC(=O)O + hydrogen atom ([H]),413.5
C-H,CN(C)CC[CH]CC(=O)O + hydrogen atom ([H]),417.4
C-H,CN(C)CCC[CH]C(=O)O + hydrogen atom ([H]),392.5
O-H,CN(C)CCCCC([O])=O + hydrogen atom ([H]),458.2

CP(C)C(=O)CCC(=O)S(C)(=O)=O

bond,radicals formed,enthalpy of homolysis (kJ/mol)
C-P,methyl radical ([CH3]) + C[P]C(=O)CCC(=O)S(C)(=O)=O,306.9
C-P,C[P]C + CS(=O)(=O)C(=O)CC[C]=O,275.8
C-C,CP(C)[C]=O + [CH2]CC(=O)S(C)(=O)=O,327.2
C-C,[CH2]C(=O)P(C)C + [CH2]C(=O)S(C)(=O)=O,334.0
C-S,CP(C)C(=O)CC[C]=O + C[S](=O)=O,249.6
C-S,CP(C)C(=O)CCC(=O)[S](=O)=O + methyl radical ([CH3]),288.4
C-H,[CH2]P(C)C(=O)CCC(=O)S(C)(=O)=O + hydrogen atom ([H]),410.4
C-H,CP(C)C(=O)[CH]CC(=O)S(C)(=O)=O + hydrogen atom ([H]),388.8
C-H,CP(C)C(=O)C[CH]C(=O)S(C)(=O)=O + hydrogen atom ([H]),392.3
C-H,[CH2]S(=O)(=O)C(=O)CCC(=O)P(C)C + hydrogen atom ([H]),440.6